Computed electron affinities of radicals (isolated molecules, 298.15 K, from a machine-learned potential, ±0.03 eV):

radical: anion; electron affinity (eV)
CSc1cccc2c1[N]C(C=O)=C2: CSc1cccc2cc(C=O)[n-]c12; 3.073
CSc1cccc2c1[N]C(Cc1ccccc1)=C2: CSc1cccc2cc(Cc3ccccc3)[n-]c12; 2.738